Reaction thermochemistry (calculated, gas phase, 298.15 K, ±0.6 kcal/mol)

reaction: type | ΔH (kcal/mol) | ΔG (kcal/mol)
O=CCCCCCl + [H][H] = OCCCCCCl: reverse of the loss of hydrogen from the alcohol | -16.1 | -7.8
OCCCCCO + Cl = OCCCCCCl + O: reverse of the exchange of chlorine for hydroxyl | -6.1 | -7.8
CC(CS)CCCl = C=CC(C)CS + Cl: reverse of the addition of hydrogen chloride to the C=C bond | 14.2 | 3.2
CC(Cl)C(C)CS = C=CC(C)CS + Cl: reverse of the addition of hydrogen chloride to the C=C bond | 17.7 | 6.5
ON=Cc1cccnc1F + O = O=Cc1cccnc1F + NO: reverse of the oxime formation | 13.7 | 12.5
OC(O)c1cccnc1F = O=Cc1cccnc1F + O: reverse of the hydration of the carbonyl group | 4.4 | -6.9
Fc1occ(Cl)c1Cl + Cl = Fc1cc(Cl)co1 + ClCl: reverse of the chlorination of the aromatic ring | 23.2 | 22.8
O=[N+]([O-])c1c(Cl)coc1F + O = Fc1cc(Cl)co1 + O[N+](=O)[O-]: reverse of the nitration of the aromatic ring with nitric acid | 19.9 | 18.6
O=C1CC(S)CN1CCO = C=CN1CC(S)CC1=O + O: reverse of the addition of water to the C=C bond | 6.0 | -5.4
C=CN1C(=O)CC(S)C1Cl + Cl = C=CN1CC(S)CC1=O + ClCl: reverse of the chlorination of a saturated carbon | 31.9 | 31.2
CC + CN1CCC(O)CC1 = CCN1CCC(O)CC1 + C: reverse of the exchange of groups with methane | -3.3 | -2.6
CCN1CC=CCC1 + O = CCN1CCC(O)CC1: reverse of the loss of water | -11.1 | 0.2
FC1CC(Cl)CCCN1 + Cl = FC1CCCCCN1 + ClCl: reverse of the chlorination of a saturated carbon | 29.7 | 29.1
FC1NCCCCC1Cl + Cl = FC1CCCCCN1 + ClCl: reverse of the chlorination of a saturated carbon | 28.9 | 28.4
ClCc1cc(Cl)no1 + Cl = Cc1cc(Cl)no1 + ClCl: reverse of the chlorination of a saturated carbon | 22.7 | 22.2
O=C(Br)C1(F)C=CCCC1 = C=CC=C(F)C(=O)Br + C=C: reverse of the Diels-Alder reaction with ethylene | 41.2 | 27.1
CC(Cl)C=C(F)C(=O)Br = C=CC=C(F)C(=O)Br + Cl: reverse of the addition of hydrogen chloride to the C=C bond | 11.1 | 0.6
NC(Cl)(Cl)C(=O)OCS + Cl = NC(Cl)C(=O)OCS + ClCl: reverse of the chlorination of a saturated carbon | 23.6 | 22.8
CC(=O)OCS + NCCl = NC(Cl)C(=O)OCS + C: reverse of the exchange of groups with methane | -0.5 | 2.3
Nc1cc(Cl)cnc1F + Cl = Nc1cccnc1F + ClCl: reverse of the chlorination of the aromatic ring | 27.9 | 27.5
Nc1ccc([N+](=O)[O-])nc1F + O = Nc1cccnc1F + O[N+](=O)[O-]: reverse of the nitration of the aromatic ring with nitric acid | 28.8 | 27.5
O=C(O)OC1(Cl)CCCC1 + Cl = O=C(O)OC1CCCC1 + ClCl: reverse of the chlorination of a saturated carbon | 29.3 | 28.4
CNC(=O)OC1CCCC1 + O = O=C(O)OC1CCCC1 + CN: reverse of the condensation of the acid with methylamine | 8.3 | 8.4